Computed conformers (isolated molecules, atoms numbered as in the SMILES, hydrogens last, ±0.004 eV)

**COC(=O)[C@@H]1CCNC[C@@H]2S[C@@H](CO)C[C@H]2C1**

| conformer | shape | energy above the lowest (eV) |
| --- | --- | --- |
| 1 | C1-O2-C3-O4 2°; O2-C3-C5-C6 -159°; S11-C12-C13-O14 -59°; C12-C13-O14-H33 64° | 0.000 |
| 2 | C1-O2-C3-O4 -1°; O2-C3-C5-C6 -71°; S11-C12-C13-O14 -59°; C12-C13-O14-H33 67° | 0.008 |
| 3 | C1-O2-C3-O4 -1°; O2-C3-C5-C6 -80°; S11-C12-C13-O14 -59°; C12-C13-O14-H33 65° | 0.011 |
| 4 | C1-O2-C3-O4 0°; O2-C3-C5-C6 76°; S11-C12-C13-O14 59°; C12-C13-O14-H33 -54° | 0.016 |
| 5 | C1-O2-C3-O4 0°; O2-C3-C5-C6 64°; S11-C12-C13-O14 -59°; C12-C13-O14-H33 66° | 0.032 |

**COC(=O)[C@@H]1CCNC[C@@H]2S[C@H](CO)C[C@@H]2C1**

| conformer | shape | energy above the lowest (eV) |
| --- | --- | --- |
| 1 | C1-O2-C3-O4 -2°; O2-C3-C5-C6 -69°; S11-C12-C13-O14 -59°; C12-C13-O14-H33 53° | 0.000 |
| 2 | C1-O2-C3-O4 -1°; O2-C3-C5-C6 63°; S11-C12-C13-O14 -58°; C12-C13-O14-H33 57° | 0.094 |
| 3 | C1-O2-C3-O4 -1°; O2-C3-C5-C6 -70°; S11-C12-C13-O14 176°; C12-C13-O14-H33 68° | 0.100 |
| 4 | C1-O2-C3-O4 -1°; O2-C3-C5-C6 -71°; S11-C12-C13-O14 179°; C12-C13-O14-H33 -70° | 0.101 |
| 5 | C1-O2-C3-O4 0°; O2-C3-C5-C6 68°; S11-C12-C13-O14 59°; C12-C13-O14-H33 -67° | 0.126 |

**C=Cc1cc(N(C(C)=O)C(C)=O)nc(OC(F)(F)F)n1**

| conformer | shape | energy above the lowest (eV) |
| --- | --- | --- |
| 1 | C1-C2-C3-C4 179°; C4-C5-N6-C7 53°; C5-N6-C7-C8 -172°; C5-N6-C10-C11 25°; N13-C14-O15-C16 180° | 0.000 |
| 2 | C1-C2-C3-C4 179°; C4-C5-N6-C7 53°; C5-N6-C7-C8 -174°; C5-N6-C10-C11 26°; N13-C14-O15-C16 -2° | 0.001 |
| 3 | C1-C2-C3-C4 -13°; C4-C5-N6-C7 56°; C5-N6-C7-C8 -176°; C5-N6-C10-C11 21°; N13-C14-O15-C16 -1° | 0.036 |
| 4 | C1-C2-C3-C4 -17°; C4-C5-N6-C7 -136°; C5-N6-C7-C8 26°; C5-N6-C10-C11 -174°; N13-C14-O15-C16 178° | 0.046 |